**Geometry, computed (isolated molecules, Å, at the energy minimum)**

37
C15H18N2OS
N 1.8690 0.0175 1.1194
S -0.3097 -1.5333 1.2988
C 0.0300 -1.0818 2.9742
H -0.1852 -2.6092 -1.1754
O -0.6842 0.0968 -3.0033
H -2.6471 0.5963 -3.3565
H 0.6036 -2.0778 -2.6580
H -0.3086 2.2091 -4.4575
H 2.2826 -0.3211 -2.6327
H -1.5640 -0.5005 -1.2217
C -1.1038 -0.9204 -2.1216
H 3.5316 1.2121 0.9697
H -0.6369 1.3560 5.2248
C 1.0117 -1.6032 5.1079
H -1.0608 0.7592 2.8565
H 0.6884 -0.1579 6.6606
H -2.5000 2.8382 -2.2882
H -2.0117 2.5485 -4.7937
H -1.2784 1.0384 -5.3595
C 0.5052 -0.4171 5.6276
C 0.7743 -1.9390 3.7799
C -0.4836 0.1038 3.4931
C -0.2416 0.4351 4.8205
C 0.1256 -1.7292 -1.7419
H 1.1649 -2.8567 3.3640
C 1.0108 -0.7325 0.4370
H 1.5906 -2.2672 5.7336
N 3.0290 0.5224 -0.9017
H -1.8441 -1.5626 -2.6121
C 2.8342 0.6038 0.4095
H -0.7709 2.5862 -1.9994
C 1.1040 -0.9148 -0.9502
C -1.7343 2.0865 -2.0981
H -1.9686 1.6014 -1.1519
C -1.2986 1.7628 -4.5480
C -1.6744 1.0920 -3.2453
C 2.1508 -0.2419 -1.5603

Structure: CC(C)OCCc1cncnc1Sc1ccccc1

24
C7H12ClN3O
H 1.2102 -2.2741 -0.8193
C -2.3191 0.4039 0.4149
H 2.3335 1.3120 -0.9148
H -0.7480 1.3535 -0.6334
C -0.3130 -0.9310 1.0829
H 0.1703 -1.4201 1.9346
Cl -2.5318 2.5265 -2.7157
H 3.7422 0.4524 -0.2875
H 2.7300 1.4076 0.8068
N -3.8938 1.0496 -0.9452
C 1.8097 -1.3860 -1.0078
H 2.8170 -1.7135 -1.2628
O 0.5611 0.0386 0.5297
N -1.7358 1.1848 -0.5387
C 1.8565 -0.4607 0.1953
H 1.3910 -0.8593 -1.8656
H 2.2410 -1.0082 1.0642
H -2.2436 -0.9195 2.0280
H -0.5646 -1.6959 0.3431
H -1.2943 0.5478 2.2680
C 2.7206 0.7535 -0.0621
N -3.6053 0.3104 0.1950
C -2.7629 1.5444 -1.3495
C -1.5709 -0.2167 1.5400

Structure: CC(C)OCCc1nnc(Cl)[nH]1

55
C16H35N2OP
H 4.7032 -4.0602 -2.1598
H -3.2049 -1.2824 0.9562
C 5.6409 -1.7155 -1.1088
H -0.6541 0.4813 3.9498
C -0.9245 1.1634 0.6358
H -0.1866 -2.0226 -1.4425
C -0.8848 0.0204 -1.5771
H -1.1755 4.9353 -1.2026
C 4.1092 -3.1926 -2.4459
H 3.2432 -1.0336 2.2450
C -0.7596 -1.3106 -0.8445
H 3.6310 -1.2416 -1.6726
H 3.0797 -3.5150 -2.5971
H -1.9846 1.4370 3.2883
H -1.4731 1.8494 1.2773
H -1.3849 -1.4838 2.6644
H -1.3933 -0.1194 -2.5332
C -0.1044 -1.1345 0.5332
H -3.5222 0.3655 1.5168
C -1.6378 1.0253 -0.7134
C -1.7006 -0.4925 2.3300
C 2.1731 -0.8424 2.1663
N -2.4591 3.3811 -0.6603
C 2.2777 -2.5180 -0.0426
H -4.4044 3.8724 -0.0983
H -2.7823 5.4432 -0.6714
H 1.7971 -2.8438 -0.9707
C -1.7185 2.3747 -1.4095
H 1.6290 -1.6312 2.6903
H -4.0741 2.1432 -0.1463
H -2.1481 2.2442 -2.4197
H -2.5673 4.7475 -2.2899
O 3.6868 -2.6051 -0.1338
H -3.7854 -0.9979 2.5986
H -4.3032 3.0366 -1.6627
C -1.6630 0.4274 3.5449
C -3.8811 3.0902 -0.6457
H 4.4831 -2.8110 -3.3959
H -0.1951 -2.0704 1.0942
C -3.1366 -0.6118 1.8114
H -0.6997 2.7490 -1.5447
C 4.2087 -2.1229 -1.3722
H -2.3353 0.0566 4.3190
H 0.0474 1.6332 0.4388
N -0.6945 -0.0831 1.3512
H 1.9741 -3.2056 0.7506
H 5.6786 -0.9240 -0.3633
C -2.2359 4.6928 -1.2403
H 1.9486 0.1133 2.6335
H -2.6455 0.6348 -0.5505
H 6.1107 -1.3591 -2.0248
H 0.1131 0.4144 -1.7944
H 6.2066 -2.5697 -0.7374
P 1.7336 -0.7894 0.3875
H -1.7552 -1.7425 -0.7109

Structure: CC(C)OC[P@](C)[C@@H]1CC[C@H](CN(C)C)CN1C(C)C